Isomers, computed (gas phase, 298.15 K):

**C10H14FNO (±0.02 eV)**

isomer	enthalpy above the lowest of these (eV)
Cc1ccc([C@](N)(O)CCF)cc1	0.000
CCC#C[C@]1(/C=N/O)CCC[C@H]1F	3.432
NC[C@H](CCF)Oc1ccccc1	0.719

**C6H9NO3 (±0.009 eV)**

isomer	enthalpy above the lowest of these (eV)
COC(=O)N1C[C@H]1[C@@H]1CO1	0.000
COC(=O)N1C[C@H]1[C@H]1CO1	0.012

**C8H16F2N2O2 (±0.01 eV)**

isomer	enthalpy above the lowest of these (eV)
CO[C@H]1CC[C@@H](NN)[C@@](O)(C(F)F)C1	0.179
CO[C@H]1CC[C@H](NN)[C@@](O)(C(F)F)C1	0.082
CO[C@H]1CC[C@H](NN)[C@](O)(C(F)F)C1	0.156
CO[C@H]1CC[C@@H](NN)[C@](O)(C(F)F)C1	0.000

**C14H14N6O4 (±0.015 eV)**

isomer	enthalpy above the lowest of these (eV)
C#C/C(=N/O)N(CC(=O)c1ncno1)c1nonc1CCC1CC1	0.016
C#C/C(=N\O)N(CC(=O)c1ncno1)c1nonc1CCC1CC1	0.000